Bond strengths (computed, isolated molecules, 298.15 K, from a machine-learned potential, ±2 kJ/mol)

CC(C)c1cccc(C2CC2)c1

bond: radicals formed; bond dissociation enthalpy (kJ/mol)
C-H: CC(C)c1[c]ccc(C2CC2)c1 + [H]; 470
C-H: CC(C)c1cc[c]c(C2CC2)c1 + [H]; 470
C-C: CC(C)c1c[c]ccc1 + [CH]1CC1; 470
C-H: CC(C)c1c[c]cc(C2CC2)c1 + [H]; 470
C-H: CC(C)c1[c]c(C2CC2)ccc1 + [H]; 468
C-H: CC(C)c1cccc(C2[CH]C2)c1 + [H]; 452
C-H: [CH2]C(C)c1cccc(C2CC2)c1 + [H]; 424
C-C: C[CH]C + [c]1cccc(C2CC2)c1; 420
C-H: CC(C)c1cccc([C]2CC2)c1 + [H]; 408
C-H: C[C](C)c1cccc(C2CC2)c1 + [H]; 364
C-C: [CH3] + C[CH]c1cccc(C2CC2)c1; 324

Fc1ccc2ccc(Cl)nc2c1

C-F: [F] + Clc1ccc2cc[c]cc2n1; 529
C-H: Fc1[c]c2nc(Cl)ccc2cc1 + [H]; 494
C-H: Fc1[c]cc2ccc(Cl)nc2c1 + [H]; 484
C-H: Fc1ccc2c[c]c(Cl)nc2c1 + [H]; 481
C-H: Fc1c[c]c2ccc(Cl)nc2c1 + [H]; 475
C-H: Fc1ccc2[c]cc(Cl)nc2c1 + [H]; 473
C-Cl: Fc1ccc2cc[c]nc2c1 + [Cl]; 386

C#CCOC(=O)c1cccc(C#N)c1

C-H: [C]#CCOC(=O)c1cccc(C#N)c1 + [H]; 561
C-C: C#CCOC(=O)c1c[c]ccc1 + [C]#N; 556
C-C: [C]#C + [CH2]OC(=O)c1cccc(C#N)c1; 506
C-H: C#CCOC(=O)c1[c]c(C#N)ccc1 + [H]; 485
C-H: C#CCOC(=O)c1cc[c]c(C#N)c1 + [H]; 480
C-H: C#CCOC(=O)c1[c]ccc(C#N)c1 + [H]; 479
C-H: C#CCOC(=O)c1c[c]cc(C#N)c1 + [H]; 476
C-C: C#CCO[C]=O + N#Cc1c[c]ccc1; 452
C-O: C#CC[O] + N#Cc1cccc([C]=O)c1; 424
C-H: C#C[CH]OC(=O)c1cccc(C#N)c1 + [H]; 367
C-O: C#C[CH2] + N#Cc1cccc(C([O])=O)c1; 318

CN(C)C1CCCCC1=O

C-H: CN(C)C1C[CH]CCC1=O + [H]; 417
C-H: CN(C)C1CC[CH]CC1=O + [H]; 414
C-H: CN(C)C1[CH]CCCC1=O + [H]; 410
C-H: [CH2]N(C)C1CCCCC1=O + [H]; 390
C-H: CN(C)C1CCC[CH]C1=O + [H]; 388
C-H: CN(C)[C]1CCCCC1=O + [H]; 333
C-N: [CH3] + C[N]C1CCCCC1=O; 323
C-N: C[N]C + O=C1[CH]CCCC1; 293